## Calculated conformers (gas phase, atoms numbered as in the SMILES, hydrogens last, machine-learned potential, ±0.4 kJ/mol)

### O[C@@H]1CCCCC[C@H](C(F)F)[C@@H]1F

| conformer | shape | ΔE (kJ/mol) |
| --- | --- | --- |
| 1 | H14-O1-C2-C3 74°; C7-C8-C9-F10 176° | 0.00 |
| 2 | H14-O1-C2-C3 51°; C7-C8-C9-F10 -49° | 2.46 |
| 3 | H14-O1-C2-C3 87°; C7-C8-C9-F10 -69° | 4.25 |
| 4 | H14-O1-C2-C3 62°; C7-C8-C9-F10 178° | 6.00 |
| 5 | H14-O1-C2-C3 84°; C7-C8-C9-F10 60° | 7.90 |

### O[C@@H]1CCCCC[C@@H]([C@@H](O)NCC2CNCNC2)C1

| conformer | shape | ΔE (kJ/mol) |
| --- | --- | --- |
| 1 | H20-O1-C2-C3 -63°; C7-C8-C9-O10 173°; C8-C9-O10-H34 25°; C8-C9-N11-C12 177°; C9-N11-C12-C13 -174°; C12 on C13 equatorial; hydrogen bond O10-H···O1 2.00 Å | 0.00 |
| 2 | H20-O1-C2-C3 -63°; C7-C8-C9-O10 173°; C8-C9-O10-H34 25°; C8-C9-N11-C12 178°; C9-N11-C12-C13 -171°; C12 on C13 equatorial; hydrogen bond O10-H···O1 2.00 Å | 1.19 |
| 3 | H20-O1-C2-C3 151°; C7-C8-C9-O10 59°; C8-C9-O10-H34 -45°; C8-C9-N11-C12 148°; C9-N11-C12-C13 60°; C12 on C13 equatorial; hydrogen bond O1-H···N11 2.05 Å | 4.08 |
| 4 | H20-O1-C2-C3 45°; C7-C8-C9-O10 -63°; C8-C9-O10-H34 -69°; C8-C9-N11-C12 178°; C9-N11-C12-C13 -72°; C12 on C13 equatorial | 16.65 |
| 5 | H20-O1-C2-C3 38°; C7-C8-C9-O10 59°; C8-C9-O10-H34 70°; C8-C9-N11-C12 66°; C9-N11-C12-C13 -179°; C12 on C13 equatorial | 21.36 |

### O[C@@H]1CCCCC[C@@H]([C@H](O)NCC2CNCNC2)C1

| conformer | shape | ΔE (kJ/mol) |
| --- | --- | --- |
| 1 | H20-O1-C2-C3 -54°; C7-C8-C9-O10 64°; C8-C9-O10-H34 -84°; C8-C9-N11-C12 -159°; C9-N11-C12-C13 177°; C12 on C13 axial; hydrogen bond N11-H···N15 2.23 Å | 0.00 |
| 2 | H20-O1-C2-C3 -50°; C7-C8-C9-O10 -163°; C8-C9-O10-H34 -83°; C8-C9-N11-C12 -162°; C9-N11-C12-C13 -175°; C12 on C13 equatorial | 7.13 |
| 3 | H20-O1-C2-C3 -176°; C7-C8-C9-O10 -156°; C8-C9-O10-H34 -54°; C8-C9-N11-C12 -86°; C9-N11-C12-C13 -161°; C12 on C13 equatorial; hydrogen bond O1-H···N11 2.13 Å | 14.70 |
| 4 | H20-O1-C2-C3 69°; C7-C8-C9-O10 -55°; C8-C9-O10-H34 -56°; C8-C9-N11-C12 -179°; C9-N11-C12-C13 177°; C12 on C13 equatorial | 16.72 |
| 5 | H20-O1-C2-C3 -165°; C7-C8-C9-O10 -47°; C8-C9-O10-H34 63°; C8-C9-N11-C12 180°; C9-N11-C12-C13 83°; hydrogen bond O1-H···N15 1.92 Å | 19.11 |